# Calculated conformers of CC[C@]1(C(C)(C)C)CCC[C@@H]1NO (isolated molecules, atoms numbered as in the SMILES, hydrogens last, machine-learned potential, ±0.4 kJ/mol)

conformer	shape	ΔE (kJ/mol)
1	C1-C2-C3-C4 -177°; C2-C3-C4-C5 71°; C10-C11-N12-O13 77°; C11-N12-O13-H36 -125°	0.00
2	C1-C2-C3-C4 65°; C2-C3-C4-C5 157°; C10-C11-N12-O13 56°; C11-N12-O13-H36 126°	5.01
3	C1-C2-C3-C4 65°; C2-C3-C4-C5 156°; C10-C11-N12-O13 68°; C11-N12-O13-H36 -124°	7.49
4	C1-C2-C3-C4 75°; C2-C3-C4-C5 -172°; C10-C11-N12-O13 74°; C11-N12-O13-H36 -125°	9.64
5	C1-C2-C3-C4 66°; C2-C3-C4-C5 35°; C10-C11-N12-O13 172°; C11-N12-O13-H36 -125°	10.31